Tautomers (computed, isolated molecules, 298.15 K, ±0.03 eV):

tautomer A: tautomer B | ΔH (A to B) (eV) | ΔG (A to B) (eV) | B at equilibrium (%)
- O=C(CCO)Nc1cccc([N+](=O)[O-])c1: O=[N+]([O-])c1cccc(N=C(O)CCO)c1 | 0.488 | 0.499 | <1
- O=C(CCO)Nc1cccc([N+](=O)[O-])c1: O=[N+]([O-])c1cccc(NC(O)=CCO)c1 | 0.948 | 0.956 | <1
- O=C(CCO)Nc1ccccc1: OCCC(O)=Nc1ccccc1 | 0.447 | 0.452 | <1
- O=C(CCO)Nc1ccccc1: OCC=C(O)Nc1ccccc1 | 0.963 | 0.965 | <1